Computed conformers (gas phase, atoms numbered as in the SMILES, hydrogens last, ±0.004 eV)

NS(=O)(=O)[C@@]1(OC(F)(F)F)CCCO1

conformer  shape                                                                    relative energy (eV)
1          H15-N1-S2-O3 179°; N1-S2-C5-O6 65°; S2-C5-O6-C7 -149°; C5-O6-C7-F8 -45°  0.000
2          H15-N1-S2-O3 2°; N1-S2-C5-O6 59°; S2-C5-O6-C7 -157°; C5-O6-C7-F8 -164°   0.069
3          H15-N1-S2-O3 -50°; N1-S2-C5-O6 74°; S2-C5-O6-C7 -65°; C5-O6-C7-F8 -161°  0.101
4          H15-N1-S2-O3 136°; N1-S2-C5-O6 73°; S2-C5-O6-C7 -66°; C5-O6-C7-F8 -42°   0.150
5          H15-N1-S2-O3 -19°; N1-S2-C5-O6 -60°; S2-C5-O6-C7 167°; C5-O6-C7-F8 -83°  0.155

NCNNCc1ccc(/N=C/c2ccc3nccnc3c2)cc1Br

conformer  shape                                                                                                                relative energy (eV)
1          H25-N1-C2-N3 -60°; N1-C2-N3-N4 73°; C2-N3-N4-C5 -158°; N3-N4-C5-C6 -57°; N4-C5-C6-C7 101°                            0.000
2          H25-N1-C2-N3 87°; N1-C2-N3-N4 -59°; C2-N3-N4-C5 -161°; N3-N4-C5-C6 -58°; N4-C5-C6-C7 101°                            0.010
3          H25-N1-C2-N3 -84°; N1-C2-N3-N4 63°; C2-N3-N4-C5 -96°; N3-N4-C5-C6 -50°; N4-C5-C6-C7 103°                             0.041
4          H25-N1-C2-N3 86°; N1-C2-N3-N4 52°; C2-N3-N4-C5 87°; N3-N4-C5-C6 79°; N4-C5-C6-C7 8°; hydrogen bond N4-H···N1 2.29 Å  0.048
5          H25-N1-C2-N3 91°; N1-C2-N3-N4 -58°; C2-N3-N4-C5 -167°; N3-N4-C5-C6 78°; N4-C5-C6-C7 7°                               0.073

NCNNCc1ccc(/N=C\c2ccc3nccnc3c2)cc1Br

conformer  shape                                                                                                                    relative energy (eV)
1          H25-N1-C2-N3 59°; N1-C2-N3-N4 73°; C2-N3-N4-C5 -167°; N3-N4-C5-C6 68°; N4-C5-C6-C7 72°; hydrogen bond N1-H···N19 2.23 Å  0.000
2          H25-N1-C2-N3 156°; N1-C2-N3-N4 60°; C2-N3-N4-C5 161°; N3-N4-C5-C6 58°; N4-C5-C6-C7 -103°                                 0.002
3          H25-N1-C2-N3 55°; N1-C2-N3-N4 73°; C2-N3-N4-C5 87°; N3-N4-C5-C6 55°; N4-C5-C6-C7 -102°                                   0.029
4          H25-N1-C2-N3 -61°; N1-C2-N3-N4 73°; C2-N3-N4-C5 91°; N3-N4-C5-C6 173°; N4-C5-C6-C7 98°                                   0.038
5          H25-N1-C2-N3 -62°; N1-C2-N3-N4 57°; C2-N3-N4-C5 157°; N3-N4-C5-C6 172°; N4-C5-C6-C7 95°                                  0.074

CC#C/C=C\N(C)CSC

conformer  shape                                                  relative energy (eV)
1          C4-C5-N6-C7 -170°; C5-N6-C8-S9 -99°; N6-C8-S9-C10 60°  0.000
2          C4-C5-N6-C7 -6°; C5-N6-C8-S9 93°; N6-C8-S9-C10 -65°    0.008
3          C4-C5-N6-C7 162°; C5-N6-C8-S9 77°; N6-C8-S9-C10 -166°  0.094
4          C4-C5-N6-C7 -6°; C5-N6-C8-S9 67°; N6-C8-S9-C10 65°     0.094
5          C4-C5-N6-C7 -15°; C5-N6-C8-S9 79°; N6-C8-S9-C10 174°   0.108

C=C(C)[C@@H](Cl)CCCN

conformer  shape                                                                                         relative energy (eV)
1          C1-C2-C4-Cl5 116°; C2-C4-C6-C7 178°; C4-C6-C7-C8 -52°; C6-C7-C8-N9 -53°; C7-C8-N9-H22 180°    0.000
2          C1-C2-C4-Cl5 113°; C2-C4-C6-C7 62°; C4-C6-C7-C8 -171°; C6-C7-C8-N9 68°; C7-C8-N9-H22 73°      0.001
3          C1-C2-C4-Cl5 114°; C2-C4-C6-C7 58°; C4-C6-C7-C8 57°; C6-C7-C8-N9 52°; C7-C8-N9-H22 -178°      0.008
4          C1-C2-C4-Cl5 115°; C2-C4-C6-C7 173°; C4-C6-C7-C8 -177°; C6-C7-C8-N9 -62°; C7-C8-N9-H22 177°   0.015
5          C1-C2-C4-Cl5 114°; C2-C4-C6-C7 172°; C4-C6-C7-C8 -178°; C6-C7-C8-N9 -180°; C7-C8-N9-H22 -58°  0.024

CC(=O)O[C@@H]1CCCC[C@@H]1C

conformer  shape                                                                        relative energy (eV)
1          C1-C2-O4-C5 180°; C2-O4-C5-C6 -84°; O4 on C5 axial; C11 on C10 equatorial    0.000
2          C1-C2-O4-C5 -179°; C2-O4-C5-C6 -155°; O4 on C5 equatorial; C11 on C10 axial  0.055
3          C1-C2-O4-C5 -178°; C2-O4-C5-C6 45°; O4 on C5 equatorial; C11 on C10 axial    0.266
4          C1-C2-O4-C5 179°; C2-O4-C5-C6 -79°                                           0.274
5          C1-C2-O4-C5 -179°; C2-O4-C5-C6 -163°                                         0.281